Bond dissociation enthalpies (computed, isolated molecules, 298.15 K, some bonds left out, ±0.6 kcal/mol)

**NC(=O)C(O)C(=O)OCC1CC1**

bond: radicals formed | bond dissociation enthalpy (kcal/mol)
C-C: N[C]=O + O=C([CH]O)OCC1CC1 | 72.7
C-H: NC(=O)[C](O)C(=O)OCC1CC1 + hydrogen atom, [H] | 77.8
C-C: NC(=O)[CH]O + O=[C]OCC1CC1 | 77.9
C-O: NC(=O)[CH]C(=O)OCC1CC1 + hydroxyl radical, [OH] | 87.6
C-O: NC(=O)C(O)C([O])=O + [CH2]C1CC1 | 89.3
C-H: NC(=O)C(O)C(=O)O[CH]C1CC1 + hydrogen atom, [H] | 96.3
C-C: [CH2]OC(=O)C(O)C(N)=O + [CH]1CC1 | 100.5
C-O: NC(=O)C(O)[C]=O + [O]CC1CC1 | 100.5
C-N: amino radical, [NH2] + O=[C]C(O)C(=O)OCC1CC1 | 102.3
C-H: NC(=O)C(O)C(=O)OC[C]1CC1 + hydrogen atom, [H] | 108.0
C-H: NC(=O)C(O)C(=O)OCC1[CH]C1 + hydrogen atom, [H] | 109.3
O-H: NC(=O)C([O])C(=O)OCC1CC1 + hydrogen atom, [H] | 109.9
N-H: [NH]C(=O)C(O)C(=O)OCC1CC1 + hydrogen atom, [H] | 115.4

**C#CC12CCCCC1NCC2**

C-H: C#CC12C[CH]NC1CCCC2 + hydrogen atom, [H] | 90.0
C-H: C#CC12CCCC[C]1NCC2 + hydrogen atom, [H] | 90.9
N-H: C#CC12CCCCC1[N]CC2 + hydrogen atom, [H] | 91.6
C-H: C#CC12CC[CH]CC1NCC2 + hydrogen atom, [H] | 98.3
C-H: C#CC12[CH]CNC1CCCC2 + hydrogen atom, [H] | 98.4
C-H: C#CC12CCC[CH]C1NCC2 + hydrogen atom, [H] | 99.4
C-H: C#CC12C[CH]CCC1NCC2 + hydrogen atom, [H] | 99.5
C-H: C#CC12[CH]CCCC1NCC2 + hydrogen atom, [H] | 99.5
C-C: [C]#C + C1CCC2NCC[C]2C1 | 122.4
C-H: [C]#CC12CCCCC1NCC2 + hydrogen atom, [H] | 132.7

**Sc1ccc(S)cc1**

S-H: [S]c1ccc(S)cc1 + hydrogen atom, [H] | 78.6
C-S: sulfanyl radical, [SH] + Sc1cc[c]cc1 | 87.9
C-H: Sc1[c]cc(S)cc1 + hydrogen atom, [H] | 112.9

**O=[N+]([O-])CC(c1cnno1)c1cccc2ccccc12**

C-C: [CH2][N+](=O)[O-] + [CH](c1cnno1)c1cccc2ccccc12 | 68.4
C-H: O=[N+]([O-])C[C](c1cnno1)c1cccc2ccccc12 + hydrogen atom, [H] | 83.6
C-C: O=[N+]([O-])C[CH]c1cnno1 + [c]1cccc2ccccc12 | 90.6
C-H: O=[N+]([O-])[CH]C(c1cnno1)c1cccc2ccccc12 + hydrogen atom, [H] | 98.4
C-H: O=[N+]([O-])CC(c1cnno1)c1cccc2ccc[c]c12 + hydrogen atom, [H] | 110.9
C-H: O=[N+]([O-])CC(c1cnno1)c1[c]ccc2ccccc12 + hydrogen atom, [H] | 111.7
C-H: O=[N+]([O-])CC(c1cnno1)c1cccc2cc[c]cc12 + hydrogen atom, [H] | 113.0
C-H: O=[N+]([O-])CC(c1cnno1)c1cccc2c[c]ccc12 + hydrogen atom, [H] | 113.2
C-H: O=[N+]([O-])CC(c1cnno1)c1cccc2[c]cccc12 + hydrogen atom, [H] | 113.3
C-H: O=[N+]([O-])CC(c1cnno1)c1c[c]cc2ccccc12 + hydrogen atom, [H] | 113.4
C-H: O=[N+]([O-])CC(c1cnno1)c1cc[c]c2ccccc12 + hydrogen atom, [H] | 113.5
C-H: O=[N+]([O-])CC(c1[c]nno1)c1cccc2ccccc12 + hydrogen atom, [H] | 122.5

**O=CCC(O)c1ccc([N+](=O)[O-])cc1**

C-C: [CH2]C=O + O=[N+]([O-])c1ccc([CH]O)cc1 | 67.8
C-N: O=CCC(O)c1cc[c]cc1 + O=[N+][O-] | 74.1
C-H: O=CC[C](O)c1ccc([N+](=O)[O-])cc1 + hydrogen atom, [H] | 81.5
C-O: O=CC[CH]c1ccc([N+](=O)[O-])cc1 + hydroxyl radical, [OH] | 84.5
C-C: formyl radical, [CH]=O + [CH2]C(O)c1ccc([N+](=O)[O-])cc1 | 86.3
C-H: O=[C]CC(O)c1ccc([N+](=O)[O-])cc1 + hydrogen atom, [H] | 90.3
C-H: O=C[CH]C(O)c1ccc([N+](=O)[O-])cc1 + hydrogen atom, [H] | 94.0
C-C: O=CC[CH]O + O=[N+]([O-])c1cc[c]cc1 | 99.8
O-H: [O]C(CC=O)c1ccc([N+](=O)[O-])cc1 + hydrogen atom, [H] | 108.9
C-H: O=CCC(O)c1[c]cc([N+](=O)[O-])cc1 + hydrogen atom, [H] | 112.8
C-H: O=CCC(O)c1c[c]c([N+](=O)[O-])cc1 + hydrogen atom, [H] | 115.4

**CC(C)(C)CNC(=O)c1cccc(Br)c1**

C-C: tert-butyl radical, C[C](C)C + [CH2]NC(=O)c1cccc(Br)c1 | 81.4
C-Br: CC(C)(C)CNC(=O)c1c[c]ccc1 + bromine atom, [Br] | 81.9
C-C: methyl radical, [CH3] + C[C](C)CNC(=O)c1cccc(Br)c1 | 88.7
C-H: CC(C)(C)[CH]NC(=O)c1cccc(Br)c1 + hydrogen atom, [H] | 94.1
C-N: [CH2]C(C)(C)C + [NH]C(=O)c1cccc(Br)c1 | 96.5
C-N: CC(C)(C)C[NH] + O=[C]c1cccc(Br)c1 | 97.0
C-C: CC(C)(C)CN[C]=O + Brc1c[c]ccc1 | 100.9
C-H: [CH2]C(C)(C)CNC(=O)c1cccc(Br)c1 + hydrogen atom, [H] | 102.1
N-H: CC(C)(C)C[N]C(=O)c1cccc(Br)c1 + hydrogen atom, [H] | 105.8
C-H: CC(C)(C)CNC(=O)c1[c]ccc(Br)c1 + hydrogen atom, [H] | 111.4
C-H: CC(C)(C)CNC(=O)c1[c]c(Br)ccc1 + hydrogen atom, [H] | 111.8
C-H: CC(C)(C)CNC(=O)c1c[c]cc(Br)c1 + hydrogen atom, [H] | 112.9
C-H: CC(C)(C)CNC(=O)c1cc[c]c(Br)c1 + hydrogen atom, [H] | 114.2

**C#Cc1ncc(N(NCC=NO)C(N)=O)nn1**

C-N: C#Cc1ncc(N([NH])C(N)=O)nn1 + [CH2]C=NO | 54.3
N-O: C#Cc1ncc(N(NCC=[N])C(N)=O)nn1 + hydroxyl radical, [OH] | 62.7
N-N: C#Cc1ncc([N]C(N)=O)nn1 + [NH]CC=NO | 67.5
C-N: C#Cc1ncc([N]NCC=NO)nn1 + N[C]=O | 67.7
C-N: C#Cc1nc[c]nn1 + NC(=O)[N]NCC=NO | 81.8
C-H: C#Cc1ncc(N(N[CH]C=NO)C(N)=O)nn1 + hydrogen atom, [H] | 82.1
O-H: C#Cc1ncc(N(NCC=N[O])C(N)=O)nn1 + hydrogen atom, [H] | 84.7
N-H: C#Cc1ncc(N([N]CC=NO)C(N)=O)nn1 + hydrogen atom, [H] | 90.1
C-C: C#Cc1ncc(N(N[CH2])C(N)=O)nn1 + [CH]=NO | 93.8
C-N: C#Cc1ncc(N([C]=O)NCC=NO)nn1 + amino radical, [NH2] | 104.4
C-H: C#Cc1ncc(N(NC[C]=NO)C(N)=O)nn1 + hydrogen atom, [H] | 105.1
C-H: C#Cc1n[c]c(N(NCC=NO)C(N)=O)nn1 + hydrogen atom, [H] | 105.3
N-H: C#Cc1ncc(N(NCC=NO)C([NH])=O)nn1 + hydrogen atom, [H] | 114.1
C-H: [C]#Cc1ncc(N(NCC=NO)C(N)=O)nn1 + hydrogen atom, [H] | 134.1
C-C: [C]#C + NC(=O)N(NCC=NO)c1cn[c]nn1 | 135.6

**CCC1CCC(C(C)C)C([N+](=O)[O-])C1**

C-N: CCC1C[CH]C(C(C)C)CC1 + O=[N+][O-] | 63.6
C-C: C[CH]C1CCC(CC)CC1[N+](=O)[O-] + methyl radical, [CH3] | 87.3
C-C: CCC1CC[CH]C([N+](=O)[O-])C1 + isopropyl radical, C[CH]C | 87.9
C-C: ethyl radical, [CH2]C + CC(C)C1CC[CH]CC1[N+](=O)[O-] | 88.1
C-C: methyl radical, [CH3] + [CH2]C1CCC(C(C)C)C([N+](=O)[O-])C1 | 89.8
C-H: CCC1CCC(C(C)C)[C]([N+](=O)[O-])C1 + hydrogen atom, [H] | 94.6
C-H: CCC1CCC([C](C)C)C([N+](=O)[O-])C1 + hydrogen atom, [H] | 95.7
C-H: CCC1CC[C](C(C)C)C([N+](=O)[O-])C1 + hydrogen atom, [H] | 97.3
C-H: CC[C]1CCC(C(C)C)C([N+](=O)[O-])C1 + hydrogen atom, [H] | 97.5
C-H: CCC1C[CH]C(C(C)C)C([N+](=O)[O-])C1 + hydrogen atom, [H] | 98.7
C-H: C[CH]C1CCC(C(C)C)C([N+](=O)[O-])C1 + hydrogen atom, [H] | 98.9
C-H: CCC1[CH]CC(C(C)C)C([N+](=O)[O-])C1 + hydrogen atom, [H] | 99.6
C-H: CCC1[CH]C([N+](=O)[O-])C(C(C)C)CC1 + hydrogen atom, [H] | 100.5
C-H: [CH2]CC1CCC(C(C)C)C([N+](=O)[O-])C1 + hydrogen atom, [H] | 101.0
C-H: [CH2]C(C)C1CCC(CC)CC1[N+](=O)[O-] + hydrogen atom, [H] | 101.3